Heats of reaction (calculated, gas phase, 298.15 K, machine-learned potential, ±3 kJ/mol):

reaction	type	heat of reaction (kJ/mol)	ΔG (kJ/mol)
N#Cc1ccc2nc(Cl)[nH]c2c1 + water, O ⇌ NC(=O)c1ccc2nc(Cl)[nH]c2c1	addition of water to the C≡N bond	-76.1	-28.4
N#Cc1ccc2nc(Cl)[nH]c2c1 + chlorine, ClCl ⇌ N#Cc1cc(Cl)c2nc(Cl)[nH]c2c1 + hydrogen chloride, Cl	chlorination of the aromatic ring	-112.0	-110.1
N#Cc1ccc2nc(F)[nH]c2c1 + nitric acid, O[N+](=O)[O-] ⇌ N#Cc1ccc2nc(F)[nH]c2c1[N+](=O)[O-] + water, O	nitration of the aromatic ring with nitric acid	-107.7	-100.3
N#Cc1ccc2nc(F)[nH]c2c1 + chlorine, ClCl ⇌ N#Cc1cc2[nH]c(F)nc2cc1Cl + hydrogen chloride, Cl	chlorination of the aromatic ring	-110.4	-108.2